Distorted molecules, calculated positions (Å) and forces (meV/Å, ±9). Atoms in the order of the SMILES, hydrogens last

CCC(=N)OCc1ccc(C#N)cc1

Energy above the relaxed shape: 292 meV

{"atoms": ["C", "C", "C", "N", "O", "C", "C", "C", "C", "C", "C", "N", "C", "C", "H", "H", "H", "H", "H", "H", "H", "H", "H", "H", "H", "H"],
 "positions": [[-0.723, -1.206, 2.831], [-1.625, -2.013, 1.9], [-1.474, -1.569, 0.475], [-2.291, -0.908, -0.238], [-0.269, -1.944, -0.009], [0.065, -1.462, -1.318], [0.57, -0.048, -1.257], [-0.184, 1.008, -1.759], [0.29, 2.31, -1.685], [1.528, 2.561, -1.093], [2.021, 3.905, -1.003], [2.422, 4.99, -0.929], [2.367, 1.525, -0.545], [1.809, 0.213, -0.669], [-0.968, -0.146, 2.78], [0.321, -1.328, 2.551], [-0.844, -1.536, 3.861], [-1.37, -3.072, 1.961], [-2.67, -1.902, 2.188], [-3.139, -0.731, 0.288], [0.848, -2.134, -1.66], [-0.803, -1.539, -1.968], [-1.156, 0.805, -2.188], [-0.294, 3.133, -2.072], [3.249, 1.715, -0.126], [2.395, -0.607, -0.276]],
 "forces": [[4.0, 0.0, -6.0], [-5.0, -15.0, 8.0], [20.0, -16.0, 22.0], [-6.0, 9.0, -24.0], [-11.0, -1.0, -7.0], [25.0, 7.0, 40.0], [172.0, 260.0, 55.0], [-51.0, -19.0, -16.0], [196.0, -176.0, 116.0], [1399.0, -499.0, 775.0], [-127.0, 120.0, -87.0], [23.0, 8.0, 12.0], [-6257.0, -1434.0, -2963.0], [1230.0, 1149.0, 474.0], [2.0, 3.0, 5.0], [-5.0, 0.0, 3.0], [0.0, -1.0, -9.0], [-5.0, 16.0, -5.0], [4.0, -2.0, 2.0], [-2.0, 3.0, 5.0], [6.0, -10.0, -3.0], [9.0, 12.0, -5.0], [12.0, 5.0, 3.0], [47.0, 6.0, 23.0], [3381.0, 730.0, 1602.0], [-66.0, -152.0, -15.0]]}

FC[C@@H]1C[C@@H]1/C=C\C(F)F

Energy above the relaxed shape: 640 meV

{"atoms": ["F", "C", "C", "C", "C", "C", "C", "C", "F", "F", "H", "H", "H", "H", "H", "H", "H", "H", "H"],
 "positions": [[2.535, 1.735, -0.526], [1.165, 1.941, -0.386], [0.418, 1.075, -1.341], [-0.952, 0.601, -0.941], [0.19, -0.376, -0.995], [0.941, -0.942, 0.234], [0.168, -1.433, 1.292], [-1.312, -1.529, 1.41], [-1.643, -2.724, 1.97], [-1.788, -0.563, 2.251], [0.901, 1.707, 0.646], [0.976, 2.998, -0.574], [0.578, 1.298, -2.386], [-1.304, 0.9, 0.038], [-1.715, 0.545, -1.702], [0.206, -1.04, -1.85], [1.894, -0.945, 0.251], [0.716, -1.808, 2.145], [-1.843, -1.44, 0.466]],
 "forces": [[18.0, -11.0, 8.0], [-48.0, 17.0, 10.0], [-84.0, 9.0, -224.0], [152.0, -63.0, 368.0], [1467.0, -334.0, 604.0], [-10621.0, -408.0, 842.0], [2644.0, 746.0, -1547.0], [35.0, 116.0, -345.0], [71.0, 50.0, -11.0], [60.0, -25.0, -17.0], [7.0, 0.0, -8.0], [14.0, -13.0, -1.0], [-14.0, 67.0, -14.0], [-16.0, 38.0, -22.0], [21.0, -70.0, 3.0], [-22.0, 10.0, -15.0], [6464.0, -34.0, 149.0], [-141.0, -86.0, 198.0], [-6.0, -9.0, 23.0]]}

C[S@@](=O)C/C(O)=C/C(C)(C)C

Energy above the relaxed shape: 1968 meV

{"atoms": ["C", "S", "O", "C", "C", "O", "C", "C", "C", "C", "C", "H", "H", "H", "H", "H", "H", "H", "H", "H", "H", "H", "H", "H", "H", "H", "H"],
 "positions": [[-2.006, -2.251, 1.246], [-1.659, -3.093, -0.186], [-2.494, -2.62, -1.302], [0.04, -2.411, -0.547], [0.011, -1.003, -0.611], [-0.874, -0.451, -1.553], [0.739, -0.15, 0.092], [0.912, 1.319, 0.036], [1.898, 1.82, 1.049], [1.342, 1.909, -1.342], [-0.392, 1.941, 0.419], [-3.056, -2.454, 1.587], [-1.945, -1.067, 0.989], [-1.371, -2.413, 2.066], [0.207, -2.802, -1.494], [0.571, -2.738, 0.222], [-1.558, -1.072, -1.724], [1.495, -0.648, 0.733], [2.923, 1.401, 0.729], [1.708, 1.464, 2.051], [2.064, 2.932, 1.044], [1.288, 2.869, -1.383], [0.568, 1.499, -2.07], [2.24, 1.432, -1.71], [-0.819, 1.658, 1.468], [-0.409, 3.067, 0.481], [-1.245, 1.659, -0.231]],
 "forces": [[-2478.0, 4758.0, 233.0], [1508.0, -2412.0, -1089.0], [-823.0, 646.0, -375.0], [-3651.0, 106.0, -768.0], [-1569.0, 3716.0, -1693.0], [1829.0, 571.0, 843.0], [2596.0, -1167.0, 1108.0], [-613.0, 1939.0, -386.0], [3222.0, -221.0, -479.0], [-2057.0, -8078.0, -808.0], [-3462.0, 1189.0, 1620.0], [924.0, 34.0, -575.0], [-230.0, -2555.0, 705.0], [1186.0, -588.0, 819.0], [696.0, -1166.0, -1518.0], [2881.0, -1692.0, 2878.0], [-1253.0, -1158.0, -349.0], [-555.0, 195.0, -221.0], [-1201.0, 511.0, 709.0], [-167.0, 39.0, 327.0], [-621.0, -1017.0, -23.0], [175.0, 6022.0, -3.0], [724.0, 685.0, 663.0], [612.0, 407.0, 227.0], [1226.0, 79.0, -1466.0], [441.0, -972.0, -357.0], [664.0, 129.0, -22.0]]}

CS(=O)(=O)/C=C/C=C/Oc1ccccc1

Energy above the relaxed shape: 1398 meV

{"atoms": ["C", "S", "O", "O", "C", "C", "C", "C", "O", "C", "C", "C", "C", "C", "C", "H", "H", "H", "H", "H", "H", "H", "H", "H", "H", "H", "H"],
 "positions": [[2.156, 2.683, -4.418], [2.744, 2.435, -2.77], [2.122, 3.421, -1.933], [4.172, 2.335, -2.834], [2.114, 0.864, -2.337], [1.174, 0.757, -1.387], [0.644, -0.492, -0.902], [-0.282, -0.499, 0.066], [-0.845, -1.653, 0.496], [-1.447, -1.636, 1.738], [-0.968, -0.858, 2.783], [-1.689, -1.035, 3.852], [-2.712, -1.746, 4.201], [-3.165, -2.533, 3.145], [-2.536, -2.481, 1.909], [2.557, 3.642, -4.737], [1.071, 2.703, -4.41], [2.537, 1.887, -5.052], [2.575, 0.021, -2.834], [0.803, 1.676, -0.944], [0.996, -1.428, -1.317], [-0.654, 0.411, 0.522], [-0.095, -0.235, 2.65], [-1.247, -0.309, 4.832], [-3.204, -1.787, 5.16], [-4.016, -3.184, 3.284], [-2.876, -3.077, 1.075]],
 "forces": [[26.0, 5.0, 0.0], [-47.0, 18.0, 12.0], [14.0, -20.0, -15.0], [17.0, -4.0, -1.0], [-3.0, 9.0, 8.0], [20.0, 19.0, -18.0], [17.0, -23.0, -15.0], [-27.0, -29.0, 52.0], [-48.0, -64.0, -117.0], [353.0, -90.0, -937.0], [1197.0, -730.0, -4591.0], [4152.0, 6721.0, 8773.0], [-3739.0, -3328.0, -655.0], [-762.0, -678.0, -127.0], [-69.0, -55.0, -6.0], [-1.0, -8.0, 0.0], [-9.0, -1.0, 1.0], [-9.0, 4.0, -1.0], [0.0, -6.0, 2.0], [4.0, -7.0, -2.0], [-10.0, 18.0, 6.0], [-2.0, 6.0, -11.0], [-152.0, 24.0, 386.0], [-1190.0, -1961.0, -2642.0], [301.0, 252.0, -7.0], [-45.0, -87.0, -113.0], [13.0, 16.0, 17.0]]}

CC(C)/C=C\C=C\CCO

Energy above the relaxed shape: 432 meV

{"atoms": ["C", "C", "C", "C", "C", "C", "C", "C", "C", "O", "H", "H", "H", "H", "H", "H", "H", "H", "H", "H", "H", "H", "H", "H", "H", "H"],
 "positions": [[-0.267, 1.028, 3.3], [-0.939, 0.554, 2.038], [-2.43, 0.473, 2.217], [-0.373, -0.822, 1.668], [0.34, -1.169, 0.584], [0.727, -0.281, -0.496], [1.426, -0.711, -1.544], [1.831, 0.134, -2.693], [1.023, -0.298, -3.955], [-0.363, -0.079, -3.787], [-0.419, 0.365, 4.124], [0.802, 1.156, 3.169], [-0.664, 2.039, 3.599], [-0.733, 1.223, 1.232], [-2.837, 1.403, 2.505], [-2.696, -0.301, 3.065], [-2.915, 0.055, 1.324], [-0.552, -1.574, 2.45], [0.681, -2.153, 0.537], [0.339, 0.742, -0.46], [1.744, -1.747, -1.571], [1.56, 1.178, -2.514], [2.841, 0.054, -2.917], [1.325, 0.339, -4.785], [1.29, -1.31, -4.219], [-0.636, -0.531, -2.927]],
 "forces": [[31.0, 1937.0, 120.0], [501.0, -1577.0, -184.0], [-629.0, -3006.0, 1088.0], [-374.0, 428.0, 707.0], [-577.0, 1534.0, 550.0], [-877.0, 119.0, 317.0], [657.0, 81.0, -184.0], [-2789.0, 146.0, -508.0], [572.0, 1047.0, 485.0], [-501.0, -1179.0, 1687.0], [-219.0, -542.0, 489.0], [178.0, -74.0, -85.0], [264.0, -926.0, -214.0], [198.0, 640.0, -482.0], [-597.0, 1044.0, 164.0], [562.0, 1458.0, -1397.0], [48.0, 442.0, 180.0], [63.0, 174.0, -437.0], [547.0, -1535.0, -213.0], [379.0, -221.0, -95.0], [6.0, -113.0, 49.0], [218.0, -70.0, 99.0], [2012.0, -136.0, -305.0], [-57.0, -13.0, -51.0], [-216.0, -575.0, -42.0], [599.0, 918.0, -1738.0]]}

O=C(CCF)/N=C\c1ccc(F)cc1

Energy above the relaxed shape: 3502 meV

{"atoms": ["O", "C", "C", "C", "F", "N", "C", "C", "C", "C", "C", "F", "C", "C", "H", "H", "H", "H", "H", "H", "H", "H", "H"],
 "positions": [[-2.03, 0.229, -2.017], [-1.001, 0.815, -1.773], [-0.961, 2.166, -1.083], [-2.226, 2.438, -0.312], [-2.263, 1.61, 0.807], [0.237, 0.391, -2.242], [1.073, -0.34, -1.622], [1.001, -0.933, -0.278], [-0.142, -0.925, 0.529], [-0.107, -1.476, 1.801], [1.064, -1.88, 1.884], [1.107, -2.571, 3.48], [2.222, -2.078, 1.48], [2.173, -1.521, 0.211], [-0.093, 2.223, -0.426], [-0.828, 2.925, -1.856], [-3.106, 2.216, -0.912], [-2.259, 3.466, 0.044], [2.001, -0.55, -2.153], [-1.072, -0.505, 0.179], [-0.98, -1.477, 2.436], [3.12, -2.531, 1.871], [3.057, -1.535, -0.412]],
 "forces": [[44.0, -12.0, 5.0], [-82.0, 32.0, 0.0], [-2.0, 4.0, 2.0], [-9.0, 22.0, 16.0], [13.0, -18.0, 0.0], [100.0, -103.0, 80.0], [-46.0, 95.0, -157.0], [2.0, 98.0, -237.0], [-1252.0, 951.0, -1323.0], [-6225.0, 3193.0, -2879.0], [344.0, -5444.0, 12598.0], [-46.0, 970.0, -2250.0], [6002.0, 37.0, -4585.0], [1145.0, 350.0, -1667.0], [10.0, 7.0, -1.0], [-1.0, 1.0, -1.0], [-5.0, 3.0, -4.0], [7.0, -16.0, -11.0], [-9.0, -2.0, 24.0], [5.0, 64.0, -145.0], [569.0, -287.0, 258.0], [-555.0, -2.0, 425.0], [-8.0, 59.0, -147.0]]}

NC[C@@H]1CO[C@H](OS(=O)(=O)O)C1

Energy above the relaxed shape: 411 meV

{"atoms": ["N", "C", "C", "C", "O", "C", "O", "S", "O", "O", "O", "C", "H", "H", "H", "H", "H", "H", "H", "H", "H", "H", "H"],
 "positions": [[-2.832, -0.016, 0.943], [-1.888, -0.556, -0.047], [-0.652, -1.033, 0.683], [0.07, 0.077, 1.45], [1.425, 0.174, 0.929], [1.424, -0.432, -0.351], [0.91, 0.473, -1.36], [1.837, 1.746, -1.602], [1.252, 2.492, -2.667], [3.168, 1.375, -1.652], [1.562, 2.586, -0.34], [0.39, -1.514, -0.269], [-3.566, 0.508, 0.469], [-3.254, -0.776, 1.427], [-1.571, 0.244, -0.703], [-2.255, -1.349, -0.689], [-0.923, -1.864, 1.357], [-0.435, 1.072, 1.282], [0.192, -0.111, 2.475], [2.462, -0.699, -0.627], [1.735, 1.996, 0.42], [0.026, -1.839, -1.242], [0.982, -2.445, 0.147]],
 "forces": [[255.0, 453.0, -1035.0], [124.0, 646.0, 574.0], [-256.0, -473.0, 695.0], [-500.0, 1571.0, -1239.0], [-34.0, -376.0, -864.0], [75.0, 142.0, 122.0], [669.0, 511.0, 92.0], [-3141.0, 2041.0, -2180.0], [345.0, -941.0, 704.0], [2500.0, -1188.0, 135.0], [-55.0, 34.0, 1033.0], [2444.0, -3138.0, 73.0], [160.0, -249.0, 268.0], [-489.0, -462.0, 413.0], [-83.0, 325.0, -185.0], [-316.0, -273.0, 6.0], [-11.0, 445.0, -125.0], [375.0, -1048.0, 305.0], [-60.0, -156.0, 1329.0], [-680.0, 92.0, 280.0], [-25.0, 128.0, 204.0], [-41.0, 256.0, -14.0], [-1258.0, 1656.0, -588.0]]}